Computed bond lengths and angles (isolated molecules, atoms numbered as in the SMILES, hydrogens last)

Nc1nc(Cl)cc2c1[C@H](S[C@]13CCCCN[C@H]1OCC3)CCCC2

bond: length (Å)
N1-C2: 1.369
C2:N3: 1.343
N3:C4: 1.314
C4-Cl5: 1.737
C4:C6: 1.384
C6:C7: 1.393
C7:C8: 1.399
C8-C9: 1.512
C9-S10: 1.819
S10-C11: 1.839
C11-C12: 1.532
C12-C13: 1.531
C13-C14: 1.527
C14-C15: 1.527
C15-N16: 1.464
N16-C17: 1.457
C17-O18: 1.403
O18-C19: 1.436
C19-C20: 1.530
C9-C21: 1.535
C21-C22: 1.530
C22-C23: 1.531
C23-C24: 1.557
C8:C2: 1.412
C17-C11: 1.538
C24-C7: 1.506
C20-C11: 1.536

angle: value (degrees)
N1-C2-N3: 114.6
N1-C2-C8: 122.9
N3-C2-C8: 122.4
C2-N3-C4: 118.0
N3-C4-Cl5: 116.2
N3-C4-C6: 125.1
Cl5-C4-C6: 118.7
C4-C6-C7: 117.0
C6-C7-C8: 119.9
C6-C7-C24: 120.0
C8-C7-C24: 120.0
C7-C8-C9: 116.0
C7-C8-C2: 117.2
C9-C8-C2: 126.3

C=Cc1ccc(C)s1

bond: length (Å)
C1=C2: 1.338
C2-C3: 1.451
C3:C4: 1.370
C4:C5: 1.421
C5:C6: 1.365
C6-C7: 1.494
C6:S8: 1.725
S8:C3: 1.728

angle: value (degrees)
C1-C2-C3: 125.9
C2-C3-C4: 126.8
C2-C3-S8: 122.9
C4-C3-S8: 110.3
C3-C4-C5: 113.2
C4-C5-C6: 113.1
C5-C6-C7: 128.2
C5-C6-S8: 110.7
C7-C6-S8: 121.1
C6-S8-C3: 92.7